**Bond lengths and angles of FN1CCN(C(F)(F)F)CC1, calculated (isolated molecules, atoms numbered as in the SMILES, hydrogens last)**

bond	length (Å)
F1-N2	1.432
N2-C3	1.455
C3-C4	1.517
C4-N5	1.465
N5-C6	1.400
C6-F7	1.354
C6-F8	1.332
C6-F9	1.332
N5-C10	1.465
C10-C11	1.517
C11-N2	1.455

angle	value (degrees)
F1-N2-C3	104.5
F1-N2-C11	104.5
C3-N2-C11	110.0
N2-C3-C4	107.5
C3-C4-N5	108.7
C4-N5-C6	113.5
C4-N5-C10	111.2
C6-N5-C10	113.5
N5-C6-F7	114.1
N5-C6-F8	110.8
N5-C6-F9	110.8
F7-C6-F8	106.2
F7-C6-F9	106.2
F8-C6-F9	108.4